# Acidities of C#Cc1cnc(C=C)cn1 (computed, isolated molecules, 298.15 K, ±2 kJ/mol)

ion formed	atom	deprotonation enthalpy (kJ/mol)
[C-]#Cc1cnc(C=C)cn1	C	1515